**Computed isomers (isolated molecules, 298.15 K)**

C12H16N2O (±1 kJ/mol):

| isomer | ΔH relative to the lowest isomer listed (kJ/mol) |
| --- | --- |
| C/N=C(/CCC(C)=O)c1ccc(N)cc1 | 0 |
| C/N=C(\CCC(C)=O)c1ccc(N)cc1 | 7 |

C8H10F3N3O (±3 kJ/mol):

| isomer | ΔH relative to the lowest isomer listed (kJ/mol) |
| --- | --- |
| CC(C)(COc1ncncn1)C(F)(F)F | 0 |
| Cc1cc(C(F)(F)F)c(NC/C=N/O)[nH]1 | 190 |

C12H13N7O (±4 kJ/mol):

| isomer | ΔH relative to the lowest isomer listed (kJ/mol) |
| --- | --- |
| C=CNC(=O)c1cccnc1/N=N/c1nc(C)n(C)n1 | 0 |
| C#CCN(C#N)[C@@H]1C[C@@]1(N)/C(=N\c1cnncn1)OC | 342 |

C14H18N2O3 (±1.2 kJ/mol):

| isomer | ΔH relative to the lowest isomer listed (kJ/mol) |
| --- | --- |
| CCO[C@@H]1C[C@@H](C(=O)O)C[C@H]1/N=C/c1ccccn1 | 0 |
| CCO[C@@H]1C[C@@H](C(=O)O)C[C@@H]1/N=C/c1ccccn1 | 1 |
| CCO[C@@H]1C[C@H](C(=O)O)C[C@@H]1/N=C/c1ccccn1 | 2 |
| CCO[C@@H]1C[C@@H](C(=O)O)C[C@H]1/N=C\c1ccccn1 | 22 |

C5H7F3OS (±0.8 kJ/mol):

| isomer | ΔH relative to the lowest isomer listed (kJ/mol) |
| --- | --- |
| FC(F)(F)[C@@H]1C[C@@H](S)CO1 | 0 |
| FC(F)(F)[C@@H]1C[C@H](S)CO1 | 0 |

C9H14O4 (±2 kJ/mol):

| isomer | ΔH relative to the lowest isomer listed (kJ/mol) |
| --- | --- |
| CC(=O)CC(=O)OC(=O)CC(C)C | 0 |
| CC(=O)OCC(=O)C(=O)CC(C)C | 53 |
| C=C[C@@H](COC)OC(=O)C[C@@H]1CO1 | 277 |